**Reaction energies, calculated (isolated molecules, 298.15 K, ±1.5 to 3 kJ/mol)**

reaction	reaction enthalpy (kJ/mol)
O=C=CC=CCl + Br (hydrogen bromide) ⇌ O=C=CC(Br)CCl	-51
O=C=CC=CCl + C=C (ethylene) ⇌ O=C1C=CC(Cl)CC1	-197
O=C=CC=CCl + C=CC=C (1,3-butadiene) ⇌ O=C=CC1CC=CCC1Cl	-159
O=C=CC=CCl + BrBr (bromine) ⇌ O=C=CC(Br)C(Cl)Br	-82
O=C=CC=CCl + Br (hydrogen bromide) ⇌ O=C=CCC(Cl)Br	-42
O=C=CC=CCl + Cl (hydrogen chloride) ⇌ O=C=CCC(Cl)Cl	-35
O=C=CC=CCl + C (methane) ⇌ C=C=O (ketene) + CC=CCl	20
O=C=CC=CCl + Cl (hydrogen chloride) ⇌ O=C=CC(Cl)CCl	-41
OB(O)c1cc(F)co1 + ClCl (chlorine) ⇌ OB(O)c1occ(F)c1Cl + Cl (hydrogen chloride)	-100
OB(O)c1cc(F)co1 + ClCl (chlorine) ⇌ OB(O)c1cc(F)c(Cl)o1 + Cl (hydrogen chloride)	-90
OB(O)c1cc(F)co1 + O[N+](=O)[O-] (nitric acid) ⇌ O=[N+]([O-])c1oc(B(O)O)cc1F + O (water)	-77
OB(O)c1cc(F)co1 + O[N+](=O)[O-] (nitric acid) ⇌ O=[N+]([O-])c1c(F)coc1B(O)O + O (water)	-78
OCCC1CN1C1CO1 + ClCl (chlorine) ⇌ OCCC1(Cl)CN1C1CO1 + Cl (hydrogen chloride)	-121
OCCC1CN1C1CO1 ⇌ C=CC1CN1C1CO1 + O (water)	44
OCCC1CN1C1CO1 + ClCl (chlorine) ⇌ OCC(Cl)C1CN1C1CO1 + Cl (hydrogen chloride)	-129
OCCC1CN1C1CO1 + C (methane) ⇌ CC1CN1C1CO1 + CCO (ethanol)	21
OCCC1CN1C1CO1 ⇌ O=CCC1CN1C1CO1 + [H][H] (hydrogen)	66
OCCC1CN1C1CO1 + O (water) ⇌ OCCC1CN1C(O)CO	-103
OCCC1CN1C1CO1 + C (methane) ⇌ CCC1CN1C1CO1 + CO (methanol)	31
O=CC=NO + OO (hydrogen peroxide) ⇌ O=C(O)C=NO + O (water)	-355
O=CC=NO + [H][H] (hydrogen) ⇌ O=CCNO	-56
O=CC=NO + O (water) ⇌ ON=CC(O)O	-15
O=CC=NO + CO (methanol) ⇌ COC(O)C=NO	-42
O=CC=NO + NO (hydroxylamine) ⇌ ON=CC=NO + O (water)	-63
O=CC=NO + C (methane) ⇌ C=NO + CC=O (acetaldehyde)	21
O=CC=NO + C (methane) ⇌ C=O (formaldehyde) + CC=NO	36
O=CC=NO + CN (methylamine) ⇌ CN=CC=NO + O (water)	-31
Oc1cc(Br)n[nH]1 + ClCl (chlorine) ⇌ Oc1[nH]nc(Br)c1Cl + Cl (hydrogen chloride)	-108
Oc1cc(Br)n[nH]1 + O[N+](=O)[O-] (nitric acid) ⇌ O=[N+]([O-])c1c(Br)n[nH]c1O + O (water)	-131
Oc1cc(Br)n[nH]1 + Cl (hydrogen chloride) ⇌ Oc1cc(Cl)n[nH]1 + Br (hydrogen bromide)	3
CC(=O)CS(=O)(=O)O + [H][H] (hydrogen) ⇌ CC(O)CS(=O)(=O)O	-70
CC(=O)CS(=O)(=O)O + C (methane) ⇌ CC=O (acetaldehyde) + CCS(=O)(=O)O	35
CC(=O)CS(=O)(=O)O + ClCl (chlorine) ⇌ CC(=O)C(Cl)S(=O)(=O)O + Cl (hydrogen chloride)	-89
CC(=O)CS(=O)(=O)O + CN (methylamine) ⇌ CN=C(C)CS(=O)(=O)O + O (water)	-20
CC(=O)CS(=O)(=O)O + C#N (hydrogen cyanide) ⇌ CC(O)(C#N)CS(=O)(=O)O	-48
CC(=O)CS(=O)(=O)O + CO (methanol) ⇌ COC(C)(O)CS(=O)(=O)O	-41
CC(=O)CS(=O)(=O)O + ClCl (chlorine) ⇌ O=C(CCl)CS(=O)(=O)O + Cl (hydrogen chloride)	-98
CC(=O)CS(=O)(=O)O + NO (hydroxylamine) ⇌ CC(CS(=O)(=O)O)=NO + O (water)	-45
CC(=O)C(Br)CO + C (methane) ⇌ CC(=O)C(C)Br + CO (methanol)	30
CC(=O)C(Br)CO + N (ammonia) ⇌ CC(=O)C(N)CO + Br (hydrogen bromide)	8
CC(=O)C(Br)CO + CO (methanol) ⇌ COC(C)(O)C(Br)CO	-38
CC(=O)C(Br)CO + [H][H] (hydrogen) ⇌ CC(O)C(Br)CO	-64
CC(=O)C(Br)CO + CN (methylamine) ⇌ CN=C(C)C(Br)CO + O (water)	-13
CC(=O)C(Br)CO ⇌ C=C(Br)C(C)=O + O (water)	46
CC(=O)C(Br)CO + C (methane) ⇌ CC(=O)CBr + CCO (ethanol)	32
CC(=O)C(Br)CO ⇌ CC(=O)C(Br)C=O + [H][H] (hydrogen)	96
C=CCC=CCC=C + O (water) ⇌ C=CCC=CCCCO	-38
C=CCC=CCC=C + Cl (hydrogen chloride) ⇌ C=CCCC(Cl)CC=C	-69
C=CCC=CCC=C + [H][H] (hydrogen) ⇌ C=CCC=CCCC	-127
C=CCC=CCC=C + O (water) ⇌ C=CCC=CCC(C)O	-59
C=CCC=CCC=C + ClCl (chlorine) ⇌ C=CCC=CC(Cl)C=C + Cl (hydrogen chloride)	-124
C=CCC=CCC=C + BrBr (bromine) ⇌ C=CCC=CCC(Br)CBr	-129
C=CCC=CCC=C + Br (hydrogen bromide) ⇌ C=CCC=CCC(C)Br	-84
C=CCC=CCC=C + BrBr (bromine) ⇌ C=CCC(Br)C(Br)CC=C	-122
CC(=O)Nc1ncno1 + O[N+](=O)[O-] (nitric acid) ⇌ CC(=O)Nc1nc([N+](=O)[O-])no1 + O (water)	-74
CC(=O)Nc1ncno1 + ClCl (chlorine) ⇌ O=C(CCl)Nc1ncno1 + Cl (hydrogen chloride)	-95
CC(=O)Nc1ncno1 + ClCl (chlorine) ⇌ CC(=O)Nc1nc(Cl)no1 + Cl (hydrogen chloride)	-107
CC(=O)Nc1ncno1 + C (methane) ⇌ CC (ethane) + O=CNc1ncno1	37
CC(=O)Nc1ncno1 + O (water) ⇌ CC(=O)O (acetic acid) + Nc1ncno1	-12
O=CC1CCCNC1 + ClCl (chlorine) ⇌ O=CC1CCCNC1Cl + Cl (hydrogen chloride)	-129
O=CC1CCCNC1 + [H][H] (hydrogen) ⇌ OCC1CCCNC1	-66
O=CC1CCCNC1 + O (water) ⇌ OC(O)C1CCCNC1	-40
O=CC1CCCNC1 + C (methane) ⇌ C=O (formaldehyde) + CC1CCCNC1	45
O=CC1CCCNC1 + OO (hydrogen peroxide) ⇌ O=C(O)C1CCCNC1 + O (water)	-369
O=CC1CCCNC1 + CO (methanol) ⇌ COC(O)C1CCCNC1	-43
O=CC1CCCNC1 + NO (hydroxylamine) ⇌ ON=CC1CCCNC1 + O (water)	-53
O=CC1CCCNC1 + C#N (hydrogen cyanide) ⇌ N#CC(O)C1CCCNC1	-56
C=CC(O)[Si](C)(C)C + Br (hydrogen bromide) ⇌ CC(Br)C(O)[Si](C)(C)C	-82
C=CC(O)[Si](C)(C)C + ClCl (chlorine) ⇌ C=CC(O)(Cl)[Si](C)(C)C + Cl (hydrogen chloride)	-142
C=CC(O)[Si](C)(C)C + C=CC=C (1,3-butadiene) ⇌ C[Si](C)(C)C(O)C1CC=CCC1	-156
C=CC(O)[Si](C)(C)C + ClCl (chlorine) ⇌ C=CC(O)[Si](C)(C)CCl + Cl (hydrogen chloride)	-108
C=CC(O)[Si](C)(C)C + O (water) ⇌ CC(O)C(O)[Si](C)(C)C	-49
C=CC(O)[Si](C)(C)C + C (methane) ⇌ C=C (ethylene) + CC(O)[Si](C)(C)C	29
C=CC(O)[Si](C)(C)C + O (water) ⇌ C[Si](C)(C)C(O)CCO	-35
C=CC(O)[Si](C)(C)C + BrBr (bromine) ⇌ C[Si](C)(C)C(O)C(Br)CBr	-118
C=CP + O (water) ⇌ OCCP	-41
C=CP + O (water) ⇌ CC(O)P	-43
C=CP + Br (hydrogen bromide) ⇌ CC(P)Br	-75
C=CP + C=CC=C (1,3-butadiene) ⇌ PC1CC=CCC1	-167
C=CP + BrBr (bromine) ⇌ PC(Br)CBr	-115
C=CP + Cl (hydrogen chloride) ⇌ PCCCl	-68
C=CP + Cl (hydrogen chloride) ⇌ CC(P)Cl	-66
C=CP + Br (hydrogen bromide) ⇌ PCCBr	-77